**Electron affinities of radicals, computed (isolated molecules, 298.15 K, ±0.5 kcal/mol)**

radical: anion; electron affinity (kcal/mol)
- [O]c1cc(C2CCC2)ccn1: [O-]c1cc(C2CCC2)ccn1; 62.4
- [O]c1cc(C2CO2)ccn1: [O-]c1cc(C2CO2)ccn1; 65.8
- [O]c1cc(CF)ccn1: [O-]c1cc(CF)ccn1; 66.8
- [O]c1cc(Oc2ccccc2)ccn1: [O-]c1cc(Oc2ccccc2)ccn1; 67.8
- [O]c1cc(Br)ccn1: [O-]c1cc(Br)ccn1; 71.9
- [O]c1cc(OC(F)(F)F)ccn1: [O-]c1cc(OC(F)(F)F)ccn1; 72.9